Bond dissociation enthalpies, calculated (isolated molecules, 298.15 K, ±0.02 eV)

CSCSCS:

| bond | radicals formed | bond dissociation enthalpy (eV) |
| --- | --- | --- |
| C-H | [CH2]SCSCS + [H] (hydrogen atom) | 4.098 |
| C-H | CSCS[CH]S + [H] (hydrogen atom) | 3.928 |
| C-H | CS[CH]SCS + [H] (hydrogen atom) | 3.915 |
| S-H | CSCSC[S] + [H] (hydrogen atom) | 3.742 |
| C-S | [CH3] (methyl radical) + [S]CSCS | 3.211 |
| C-S | CSC[S] + [CH2]S | 2.947 |
| C-S | [CH2]SCSC + [SH] (sulfanyl radical) | 2.939 |
| C-S | [CH2]SC + [S]CS | 2.936 |
| C-S | C[S] + [CH2]SCS | 2.921 |

CC(=O)OC(C)(C)CN(C)C:

| bond | radicals formed | bond dissociation enthalpy (eV) |
| --- | --- | --- |
| C-H | [CH2]C(C)(CN(C)C)OC(C)=O + [H] (hydrogen atom) | 4.446 |
| C-H | [CH2]C(=O)OC(C)(C)CN(C)C + [H] (hydrogen atom) | 4.272 |
| C-O | C[C]=O (acetyl radical) + CN(C)CC(C)(C)[O] | 4.178 |
| C-H | [CH2]N(C)CC(C)(C)OC(C)=O + [H] (hydrogen atom) | 4.116 |
| C-H | CC(=O)OC(C)(C)[CH]N(C)C + [H] (hydrogen atom) | 3.982 |
| C-C | [CH3] (methyl radical) + CN(C)CC(C)(C)O[C]=O | 3.946 |
| C-C | C[C](CN(C)C)OC(C)=O + [CH3] (methyl radical) | 3.801 |
| C-O | CC([O])=O + C[C](C)CN(C)C | 3.741 |
| C-C | C[C](C)OC(C)=O + [CH2]N(C)C | 3.401 |
| C-N | [CH2]C(C)(C)OC(C)=O + C[N]C | 3.395 |
| C-N | C[N]CC(C)(C)OC(C)=O + [CH3] (methyl radical) | 3.298 |

CSC1CCCC(CN)N1:

| bond | radicals formed | bond dissociation enthalpy (eV) |
| --- | --- | --- |
| N-H | CSC1CCCC(C[NH])N1 + [H] (hydrogen atom) | 4.432 |
| C-H | CSC1CC[CH]C(CN)N1 + [H] (hydrogen atom) | 4.361 |
| C-H | CSC1[CH]CCC(CN)N1 + [H] (hydrogen atom) | 4.296 |
| C-H | CSC1C[CH]CC(CN)N1 + [H] (hydrogen atom) | 4.295 |
| N-H | CSC1CCCC(CN)[N]1 + [H] (hydrogen atom) | 4.239 |
| C-H | CSC1CCCC([CH]N)N1 + [H] (hydrogen atom) | 4.075 |
| C-H | [CH2]SC1CCCC(CN)N1 + [H] (hydrogen atom) | 4.055 |
| C-H | CSC1CCC[C](CN)N1 + [H] (hydrogen atom) | 3.954 |
| C-H | CS[C]1CCCC(CN)N1 + [H] (hydrogen atom) | 3.903 |
| C-N | [CH2]C1CCCC(SC)N1 + [NH2] (amino radical) | 3.822 |
| C-C | CSC1CCC[CH]N1 + [CH2]N | 3.408 |
| C-S | [CH3] (methyl radical) + NCC1CCCC([S])N1 | 3.207 |
| C-S | C[S] + NCC1CCC[CH]N1 | 2.940 |

OCCc1ccncn1:

| bond | radicals formed | bond dissociation enthalpy (eV) |
| --- | --- | --- |
| C-H | OCCc1[c]cncn1 + [H] (hydrogen atom) | 4.949 |
| C-H | OCCc1ccn[c]n1 + [H] (hydrogen atom) | 4.725 |
| O-H | [O]CCc1ccncn1 + [H] (hydrogen atom) | 4.647 |
| C-H | OCCc1c[c]ncn1 + [H] (hydrogen atom) | 4.641 |
| C-C | [CH2]CO + [c]1ccncn1 | 4.429 |
| C-O | [OH] (hydroxyl radical) + [CH2]Cc1ccncn1 | 4.204 |
| C-H | O[CH]Cc1ccncn1 + [H] (hydrogen atom) | 4.071 |
| C-H | OC[CH]c1ccncn1 + [H] (hydrogen atom) | 3.988 |
| C-C | [CH2]O + [CH2]c1ccncn1 | 3.435 |

CC(=O)CNS(=O)(=O)C[N+](=O)[O-]:

| bond | radicals formed | bond dissociation enthalpy (eV) |
| --- | --- | --- |
| N-H | CC(=O)C[N]S(=O)(=O)C[N+](=O)[O-] + [H] (hydrogen atom) | 4.745 |
| C-H | CC(=O)CNS(=O)(=O)[CH][N+](=O)[O-] + [H] (hydrogen atom) | 4.366 |
| C-H | [CH2]C(=O)CNS(=O)(=O)C[N+](=O)[O-] + [H] (hydrogen atom) | 4.218 |
| C-N | [CH2]C(C)=O + [NH]S(=O)(=O)C[N+](=O)[O-] | 3.864 |
| C-C | [CH3] (methyl radical) + O=[C]CNS(=O)(=O)C[N+](=O)[O-] | 3.810 |
| C-H | CC(=O)[CH]NS(=O)(=O)C[N+](=O)[O-] + [H] (hydrogen atom) | 3.732 |
| C-C | C[C]=O (acetyl radical) + [CH2]NS(=O)(=O)C[N+](=O)[O-] | 3.492 |
| N-S | CC(=O)C[NH] + O=[N+]([O-])C[S](=O)=O | 3.450 |
| C-S | CC(=O)CN[S](=O)=O + [CH2][N+](=O)[O-] | 2.960 |
| C-N | [CH2]S(=O)(=O)NCC(C)=O + O=[N+][O-] | 2.466 |

C[SiH2]C(F)F:

| bond | radicals formed | bond dissociation enthalpy (eV) |
| --- | --- | --- |
| C-F | C[SiH2][CH]F + [F] (fluorine atom) | 4.835 |
| C-H | [CH2][SiH2]C(F)F + [H] (hydrogen atom) | 4.422 |
| Si-H | C[SiH]C(F)F + [H] (hydrogen atom) | 4.061 |
| C-H | C[SiH2][C](F)F + [H] (hydrogen atom) | 4.059 |
| C-Si | [CH3] (methyl radical) + FC(F)[SiH2] | 3.983 |
| C-Si | C[SiH2] + F[CH]F | 3.595 |

CCOP(OC)OC:

| bond | radicals formed | bond dissociation enthalpy (eV) |
| --- | --- | --- |
| C-H | [CH2]COP(OC)OC + [H] (hydrogen atom) | 4.452 |
| C-H | [CH2]OP(OC)OCC + [H] (hydrogen atom) | 4.244 |
| C-H | C[CH]OP(OC)OC + [H] (hydrogen atom) | 4.179 |
| O-P | CC[O] + CO[P]OC | 4.145 |
| O-P | CCO[P]OC + C[O] (methoxy radical) | 4.129 |
| C-C | [CH3] (methyl radical) + [CH2]OP(OC)OC | 3.857 |
| C-O | [CH2]C (ethyl radical) + COP([O])OC | 2.553 |
| C-O | CCOP([O])OC + [CH3] (methyl radical) | 2.479 |

CC(O)C(=O)OCC=O:

| bond | radicals formed | bond dissociation enthalpy (eV) |
| --- | --- | --- |
| O-H | CC([O])C(=O)OCC=O + [H] (hydrogen atom) | 4.764 |
| C-H | [CH2]C(O)C(=O)OCC=O + [H] (hydrogen atom) | 4.477 |
| C-O | CC(O)[C]=O + [O]CC=O | 4.385 |
| C-C | C[CH]O + O=[C]OCC=O | 3.988 |
| C-H | CC(O)C(=O)O[CH]C=O + [H] (hydrogen atom) | 3.902 |
| C-H | CC(O)C(=O)OC[C]=O + [H] (hydrogen atom) | 3.896 |
| C-O | C[CH]C(=O)OCC=O + [OH] (hydroxyl radical) | 3.876 |
| C-H | C[C](O)C(=O)OCC=O + [H] (hydrogen atom) | 3.632 |
| C-O | CC(O)C([O])=O + [CH2]C=O | 3.569 |
| C-C | [CH2]OC(=O)C(C)O + [CH]=O (formyl radical) | 3.529 |
| C-C | [CH3] (methyl radical) + O=CCOC(=O)[CH]O | 3.320 |